Computed positions (Å) and forces (eV/Å, ±0.009), a distorted molecule. Atoms in the order of the SMILES, hydrogens last

C=C(C)CC(=O)NCCCl

Energy above the relaxed shape: 0.295 eV

Positions:
C1 0.981 2.516 0.676
C2 1.322 1.241 0.472
C3 1.997 0.775 -0.783
C4 0.936 0.235 1.470
C5 -0.043 -0.812 1.044
O6 0.035 -2.009 1.264
N7 -1.113 -0.255 0.421
C8 -2.146 -1.094 -0.137
C9 -1.721 -1.779 -1.421
Cl10 -1.369 -0.573 -2.694
H11 1.190 3.276 -0.064
H12 0.501 2.829 1.593
H13 2.954 0.306 -0.547
H14 1.390 0.027 -1.297
H15 2.172 1.602 -1.469
H16 0.685 0.628 2.424
H17 1.912 -0.417 1.707
H18 -1.034 0.697 0.109
H19 -2.385 -1.869 0.591
H20 -3.033 -0.488 -0.311
H21 -0.815 -2.356 -1.265
H22 -2.510 -2.422 -1.801

Forces:
C1 0.108 0.238 -0.174
C2 -0.552 0.841 -0.486
C3 -0.009 -0.086 0.061
C4 3.956 -2.995 0.742
C5 -0.947 0.225 -0.276
O6 0.228 0.160 0.064
N7 -0.335 -0.293 -0.219
C8 -0.026 0.025 -0.037
C9 -0.017 0.007 0.011
Cl10 0.004 0.004 -0.007
H11 0.082 0.046 0.051
H12 -0.048 -0.023 -0.041
H13 -0.002 -0.005 0.005
H14 0.004 -0.002 0.002
H15 -0.011 -0.007 0.044
H16 -0.578 0.590 0.680
H17 -1.857 1.272 -0.422
H18 -0.006 0.012 0.006
H19 -0.003 0.003 0.002
H20 -0.002 -0.006 -0.004
H21 0.007 -0.007 -0.001
H22 0.005 0.003 -0.001